# Acidities (calculated, gas phase, 298.15 K, from a machine-learned potential, ±3 kJ/mol)

## C=C(C)C(CO)CCC#N

ion formed: atom, deprotonation enthalpy (kJ/mol)
- C=C(C)C(C[O-])CCC#N: O, 1510
- C=C(C)C(CO)C[CH-]C#N: C, 1543

## NC(C(=O)NCC(=O)O)c1ccccc1

- NC(C(=O)NCC(=O)[O-])c1ccccc1: O, 1383
- NC(C(=O)[N-]CC(=O)O)c1ccccc1: N, 1400
- N[C-](C(=O)NCC(=O)O)c1ccccc1: C, 1435
- NC(C(=O)N[CH-]C(=O)O)c1ccccc1: C, 1486
- [NH-]C(C(=O)NCC(=O)O)c1ccccc1: N, 1525

## NNc1nccc2c(NC(=O)Nc3nncc4[nH]cnc34)[nH]cc12

- NNc1nccc2c(NC(=O)Nc3nncc4[n-]cnc34)[nH]cc12: N, 1289
- NNc1nccc2c([N-]C(=O)Nc3nncc4[nH]cnc34)[nH]cc12: N, 1401
- NNc1nccc2c(NC(=O)[N-]c3nncc4[nH]cnc34)[nH]cc12: N, 1401
- NNc1nccc2c(NC(=O)Nc3nncc4[nH]cnc34)[n-]cc12: N, 1434
- N[N-]c1nccc2c(NC(=O)Nc3nncc4[nH]cnc34)[nH]cc12: N, 1482
- [NH-]Nc1nccc2c(NC(=O)Nc3nncc4[nH]cnc34)[nH]cc12: N, 1574

## C#CCNC(=O)c1cccc([N+](=O)[O-])c1

- C#CC[N-]C(=O)c1cccc([N+](=O)[O-])c1: N, 1415
- [C-]#CCNC(=O)c1cccc([N+](=O)[O-])c1: C, 1524